# Computed conformers (isolated molecules, atoms numbered as in the SMILES, hydrogens last, ±0.4 kJ/mol)

## OCCNc1cccc(Cc2ccccc2)c1

conformer	shape	relative energy (kJ/mol)
1	H18-O1-C2-C3 52°; O1-C2-C3-N4 -58°; C2-C3-N4-C5 -91°; C3-N4-C5-C6 -164°; C8-C9-C10-C11 -132°	0.0
2	H18-O1-C2-C3 -42°; O1-C2-C3-N4 62°; C2-C3-N4-C5 -175°; C3-N4-C5-C6 16°; C8-C9-C10-C11 -144°	3.2
3	H18-O1-C2-C3 -175°; O1-C2-C3-N4 59°; C2-C3-N4-C5 -176°; C3-N4-C5-C6 -20°; C8-C9-C10-C11 -62°	3.2
4	H18-O1-C2-C3 69°; O1-C2-C3-N4 57°; C2-C3-N4-C5 -170°; C3-N4-C5-C6 -22°; C8-C9-C10-C11 -59°	3.5
5	H18-O1-C2-C3 -174°; O1-C2-C3-N4 60°; C2-C3-N4-C5 -177°; C3-N4-C5-C6 -17°; C8-C9-C10-C11 -69°	3.7

## N[C@H]1COCS1

conformer	shape	relative energy (kJ/mol)
1	H7-N1-C2-C3 -176°	0.0
2	H7-N1-C2-C3 -70°	4.3
3	H7-N1-C2-C3 -55°	9.5
4	H7-N1-C2-C3 -53°	14.8
5	H7-N1-C2-C3 87°	15.8

## C[C@H]1C(=O)OC[C@H]1C#N

conformer	shape	relative energy (kJ/mol)
1	differs in other angles	0.0
2	differs in other angles	0.4

## C=C[C@H]1CCC[C@@H](SC)C1

conformer	shape	relative energy (kJ/mol)
1	C1-C2-C3-C4 119°; C6-C7-S8-C9 -169°; C2 on C3 equatorial; S8 on C7 equatorial	0.0
2	C1-C2-C3-C4 118°; C6-C7-S8-C9 -71°; C2 on C3 equatorial; S8 on C7 equatorial	0.5
3	C1-C2-C3-C4 -121°; C6-C7-S8-C9 -169°; C2 on C3 equatorial; S8 on C7 equatorial	1.6
4	C1-C2-C3-C4 -3°; C6-C7-S8-C9 -169°; C2 on C3 equatorial; S8 on C7 equatorial	1.8
5	C1-C2-C3-C4 -122°; C6-C7-S8-C9 -69°; C2 on C3 equatorial; S8 on C7 equatorial	1.8